Electron affinities of radicals, computed (gas phase, 298.15 K, from a machine-learned potential, ±2 kJ/mol):

| radical | anion | electron affinity (kJ/mol) |
| --- | --- | --- |
| C=COC(C=CC(N)=O)C[O] | C=COC(C=CC(N)=O)C[O-] | 242 |
| C=COC(C=CC([NH])=O)CO | C=COC(C=CC([NH-])=O)CO | 324 |